**Isomers (calculated, isolated molecules, 298.15 K)**

C8H16O3S (±0.9 kJ/mol)

| isomer | ΔH relative to the lowest isomer listed (kJ/mol) |
| --- | --- |
| CS(=O)(=O)[C@H]1CCC[C@@H](CO)C1 | 0.0 |
| CS(=O)(=O)[C@H]1CCC[C@H](CO)C1 | 7.3 |

C11H22N2OS2 (±1.1 kJ/mol)

| isomer | ΔH relative to the lowest isomer listed (kJ/mol) |
| --- | --- |
| NN[C@H]1CC[C@H](CS[C@H]2CCCSC2)OC1 | 1.2 |
| NN[C@H]1CC[C@H](CS[C@@H]2CCCSC2)OC1 | 0.0 |
| NN[C@H]1CC[C@@H](CS[C@H]2CCCSC2)OC1 | 0.6 |
| NN[C@H]1CC[C@@H](CS[C@@H]2CCCSC2)OC1 | 17.3 |

C10H10FNO (±1 kJ/mol)

| isomer | ΔH relative to the lowest isomer listed (kJ/mol) |
| --- | --- |
| FC/N=C/C=C\Oc1ccccc1 | 2.1 |
| FC/N=C/C=C/Oc1ccccc1 | 0.0 |
| FC/N=C\C=C/Oc1ccccc1 | 20.3 |
| FC/N=C\C=C\Oc1ccccc1 | 17.8 |

C11H21N3O2S2 (±3 kJ/mol)

| isomer | ΔH relative to the lowest isomer listed (kJ/mol) |
| --- | --- |
| C[C@H]1C[C@@H](NN)[C@H](C(N)=O)[C@@H]2C[C@H](O)SC[C@]12S | 0.0 |
| CO[C@H]1[C@H](SC)SCC[C@]2(C=O)[C@H](NN)CN[C@H]12 | 208.2 |
| O=S(=O)(N[C@H]1CCNC1)[C@H]1C[C@H]2SCCC[C@@H]2N1 | 37.6 |

C14H26N3OPS (±4 kJ/mol)

| isomer | ΔH relative to the lowest isomer listed (kJ/mol) |
| --- | --- |
| CP(C)[C@]1(CN)SCCC[C@@H]1COc1ccn(CN)c1 | 32.3 |
| CNCN(C)c1snc(C(C)(C)CC(C)=O)c1P(C)C | 0.0 |

C9H17F3N2 (±3 kJ/mol)

| isomer | ΔH relative to the lowest isomer listed (kJ/mol) |
| --- | --- |
| CC(C)(C)N1CCN(C(F)(F)F)CC1 | 0.0 |
| CC[C@H]1CC[C@](NNC)(C(F)(F)F)C1 | 67.4 |

C11H14O4 (±1 kJ/mol)

| isomer | ΔH relative to the lowest isomer listed (kJ/mol) |
| --- | --- |
| CC(=O)C[C@H](O)[C@H](O)Oc1ccccc1 | 0.0 |
| CC(=O)C[C@H](O)[C@@H](O)Oc1ccccc1 | 6.0 |

C11H12O2 (±1 kJ/mol)

| isomer | ΔH relative to the lowest isomer listed (kJ/mol) |
| --- | --- |
| O=C[C@H](/C=C\c1ccco1)C1CC1 | 3.3 |
| O=C[C@H](/C=C/c1ccco1)C1CC1 | 0.0 |